Electron affinities of radicals, calculated (isolated molecules, 298.15 K, ±2 kJ/mol):

radical: anion, electron affinity (kJ/mol)
CN(C)c1cc(-c2ccccc2)nc(C([NH])=O)n1: CN(C)c1cc(-c2ccccc2)nc(C([NH-])=O)n1, 279
[CH2]C(=O)Nc1ccc2cnncc2c1C: [CH2-]C(=O)Nc1ccc2cnncc2c1C, 241
CC(=O)[N]c1ccc2cnncc2c1C: CC(=O)[N-]c1ccc2cnncc2c1C, 308
COc1ccc(C[S])cc1: COc1ccc(C[S-])cc1, 209
O=C([CH]Oc1ccccc1)ON=CO: O=C([CH-]Oc1ccccc1)ON=CO, 208
[O]C=NOC(=O)COc1ccccc1: O=C(COc1ccccc1)ON=C[O-], 328